Reaction enthalpies from bond strengths (calculated, isolated molecules, 298.15 K, bond dissociation enthalpies in kJ/mol, ±2 kJ/mol):

C=CCC(=O)CCN + CCl -> C + C=CCC(=O)C(Cl)CN: ΔH -17.9 kJ/mol
  broken: H-C in C=CCC(=O)CCN 392.3, C-Cl in CCl 349.7
  formed: H-C in C 438.0, C-Cl in C=CCC(=O)C(Cl)CN 321.9